**Calculated effects of one substituent (isolated molecules, 298.15 K, machine-learned potential, ±0.02 eV)**

**Bond dissociation enthalpy**

substituent: molecule | product | bond dissociation enthalpy (eV)
methyl: CN(C(=O)O)c1ccc(Cl)cc1 | CN([C]=O)c1ccc(Cl)cc1 + [OH] | 4.586
ethyl: CCN(C(=O)O)c1ccc(Cl)cc1 | CCN([C]=O)c1ccc(Cl)cc1 + [OH] | 4.623
cyanomethyl: N#CCN(C(=O)O)c1ccc(Cl)cc1 | N#CCN([C]=O)c1ccc(Cl)cc1 + [OH] | 4.678
silyl: O=C(O)N([SiH3])c1ccc(Cl)cc1 | O=[C]N([SiH3])c1ccc(Cl)cc1 + [OH] | 4.718
H: O=C(O)Nc1ccc(Cl)cc1 | O=[C]Nc1ccc(Cl)cc1 + [OH] | 4.742

**Deprotonation enthalpy**

substituent: molecule | product | deprotonation enthalpy (eV)
formyl: CCNC(=O)NC=O | CC[N-]C(=O)NC=O | 15.087
cyanomethyl: CCNC(=O)NCC#N | CC[N-]C(=O)NCC#N | 15.159
chloromethyl: CCNC(=O)NCCl | CC[N-]C(=O)NCCl | 15.178
hydroxymethyl: CCNC(=O)NCO | CC[N-]C(=O)NCO | 15.379
methoxymethyl: CCNC(=O)NCOC | CC[N-]C(=O)NCOC | 15.518